Calculated effects of one substituent (isolated molecules, 298.15 K, ±0.6 kcal/mol):

Bond dissociation enthalpy

| substituent | molecule | product | bond dissociation enthalpy (kcal/mol) |
| --- | --- | --- | --- |
| silyl | CSCC(=O)CC(O)[SiH3] | CSCC(=O)CC([O])[SiH3] + [H] | 99.1 |
| H | CSCC(=O)CCO | CSCC(=O)CC[O] + [H] | 107.5 |
| 4-nitrophenyl | CSCC(=O)CC(O)c1ccc([N+](=O)[O-])cc1 | CSCC(=O)CC([O])c1ccc([N+](=O)[O-])cc1 + [H] | 107.7 |
| ethyl | CCC(O)CC(=O)CSC | CCC([O])CC(=O)CSC + [H] | 108.2 |
| cyano | CSCC(=O)CC(O)C#N | CSCC(=O)CC([O])C#N + [H] | 108.5 |
| nitro | CSCC(=O)CC(O)[N+](=O)[O-] | CSCC(=O)CC([O])[N+](=O)[O-] + [H] | 110.2 |

| substituent | molecule | product | bond dissociation enthalpy (kcal/mol) |
| --- | --- | --- | --- |
| dimethylamino | CN(C)CCc1cccc(C(=O)O)c1 | CN(C)[CH]Cc1cccc(C(=O)O)c1 + [H] | 91.7 |
| carboxy | O=C(O)CCc1cccc(C(=O)O)c1 | O=C(O)[CH]Cc1cccc(C(=O)O)c1 + [H] | 94.4 |
| methoxycarbonyl | COC(=O)CCc1cccc(C(=O)O)c1 | COC(=O)[CH]Cc1cccc(C(=O)O)c1 + [H] | 94.5 |
| chloro | O=C(O)c1cccc(CCCl)c1 | O=C(O)c1cccc(C[CH]Cl)c1 + [H] | 97.9 |
| acetoxy | CC(=O)OCCc1cccc(C(=O)O)c1 | CC(=O)O[CH]Cc1cccc(C(=O)O)c1 + [H] | 99.0 |
| methyl | CCCc1cccc(C(=O)O)c1 | C[CH]Cc1cccc(C(=O)O)c1 + [H] | 99.1 |
| aminomethyl | NCCCc1cccc(C(=O)O)c1 | NC[CH]Cc1cccc(C(=O)O)c1 + [H] | 99.7 |
| tert-butyl | CC(C)(C)CCc1cccc(C(=O)O)c1 | CC(C)(C)[CH]Cc1cccc(C(=O)O)c1 + [H] | 99.7 |

Deprotonation enthalpy

| substituent | molecule | product | deprotonation enthalpy (kcal/mol) |
| --- | --- | --- | --- |
| nitro | CC(=O)ON1CCC([N+](=O)[O-])CC1 | CC(=O)ON1CC[C-]([N+](=O)[O-])CC1 | 348.9 |
| formyl | CC(=O)ON1CCC(C=O)CC1 | CC(=O)ON1CC[C-](C=O)CC1 | 354.4 |
| carboxy | CC(=O)ON1CCC(C(=O)O)CC1 | CC(=O)ON1CC[C-](C(=O)O)CC1 | 359.5 |
| methylsulfonyl | CC(=O)ON1CCC(S(C)(=O)=O)CC1 | CC(=O)ON1CC[C-](S(C)(=O)=O)CC1 | 360.4 |
| acetyl | CC(=O)ON1CCC(C(C)=O)CC1 | CC(=O)ON1CC[C-](C(C)=O)CC1 | 361.6 |
| methoxycarbonyl | COC(=O)C1CCN(OC(C)=O)CC1 | COC(=O)[C-]1CCN(OC(C)=O)CC1 | 362.4 |
| cyano | CC(=O)ON1CCC(C#N)CC1 | CC(=O)ON1CC[C-](C#N)CC1 | 365.8 |
| carbamoyl | CC(=O)ON1CCC(C(N)=O)CC1 | CC(=O)ON1CC[C-](C(N)=O)CC1 | 365.9 |